**Calculated geometry (gas phase, Å, at the energy minimum)**

27
C7H15O4P
H -2.6885 0.5150 -0.3709
H 2.0166 2.2210 -1.4432
C 2.6610 1.1275 1.0278
O -3.3403 -1.9947 -1.4539
C -0.1738 0.1246 1.4568
H -3.0711 -2.7686 -1.9569
H 2.4702 2.1979 1.1283
H 3.7234 0.9962 0.8245
H 1.9968 -0.5400 -0.1406
H -0.7642 0.6907 -1.7434
C -1.8863 -0.1637 -0.0796
H -0.1523 -0.8713 -1.1772
H 0.1202 1.8197 0.1957
H 3.2887 1.0131 -1.6175
H 2.4444 0.6552 1.9852
H 0.0334 0.7111 2.3477
C 2.2228 1.1487 -1.4368
O -3.6105 -1.8842 0.9730
H 1.6820 0.6963 -2.2668
H 0.2280 -0.8871 1.5789
O -1.4136 -2.8711 -0.0071
O -1.5951 0.0755 1.3116
C 1.8185 0.5401 -0.0993
C -0.5910 0.0772 -0.8631
H -3.2759 -1.5006 1.7922
C 0.3316 0.7457 0.1648
P -2.4747 -1.8741 -0.1301

Structure: CC(C)[C@@H]1CO[C@H](P(=O)(O)O)C1